Bonds broken and formed (calculated, isolated molecules, 298.15 K, bond dissociation enthalpies in kJ/mol, ±1.8 kJ/mol)

CC(C)(CN)CCl + [H][H] (hydrogen) → CC(CN)CCl + C (methane): ΔH -40.7 kJ/mol
  broken: C-C in CC(C)(CN)CCl 361.0, H-H in [H][H] (hydrogen) 435.4
  formed: C-H in CC(CN)CCl 399.1, C-H in C (methane) 438.0